# Electron affinities of radicals (computed, isolated molecules, 298.15 K, machine-learned potential, ±1.9 kJ/mol)

{"radical": "C#CCC[C](C)C=O", "anion": "C#CCC[C-](C)C=O", "electron_affinity_kj_per_mol": 170.9}
{"radical": "[C]#CCCC(C)CC", "anion": "[C-]#CCCC(C)CC", "electron_affinity_kj_per_mol": 281.4}
{"radical": "[C]#CCCC(C)C=C", "anion": "[C-]#CCCC(C)C=C", "electron_affinity_kj_per_mol": 284.4}
{"radical": "[C]#CCCC(C)C=O", "anion": "[C-]#CCCC(C)C=O", "electron_affinity_kj_per_mol": 306.9}